# Calculated conformers (isolated molecules, atoms numbered as in the SMILES, hydrogens last, machine-learned potential, ±0.4 kJ/mol)

## NCc1nc(O)cs1

conformer: shape | ΔE (kJ/mol)
1: H9-N1-C2-C3 -57°; N1-C2-C3-N4 -1°; N4-C5-O6-H13 0° | 0.00
2: H9-N1-C2-C3 58°; N1-C2-C3-N4 -70°; N4-C5-O6-H13 0° | 2.50
3: H9-N1-C2-C3 -63°; N1-C2-C3-N4 -102°; N4-C5-O6-H13 1° | 8.02
4: H9-N1-C2-C3 -57°; N1-C2-C3-N4 0°; N4-C5-O6-H13 180° | 11.67
5: H9-N1-C2-C3 54°; N1-C2-C3-N4 -57°; N4-C5-O6-H13 179° | 14.49

## C#C[C@H]1CCC[C@@H]1C#N

conformer: shape; ΔE (kJ/mol)
1: differs in other angles; 0.00
2: differs in other angles; 0.22

## CCCC#CN

1: C1-C2-C3-C4 63°; 0.00
2: C1-C2-C3-C4 -180°; 0.92

## O=C1CCCN1CO

conformer: shape | ΔE (kJ/mol)
1: C5-N6-C7-O8 -84°; N6-C7-O8-H17 -70° | 0.00
2: C5-N6-C7-O8 -81°; N6-C7-O8-H17 -72° | 3.91
3: C5-N6-C7-O8 -112°; N6-C7-O8-H17 -66° | 4.07
4: C5-N6-C7-O8 -62°; N6-C7-O8-H17 -163° | 12.40
5: C5-N6-C7-O8 -69°; N6-C7-O8-H17 175° | 14.51

## CN(C)[C@H]1CC[C@](C)(Br)CCN1

conformer: shape; ΔE (kJ/mol)
1: C1-N2-C4-C5 66°; 0.00
2: C1-N2-C4-C5 175°; 0.92
3: C1-N2-C4-C5 -75°; 0.95
4: C1-N2-C4-C5 45°; 4.47

## CN(C)[C@H]1CC[C@@](C)(Br)CCN1

1: C1-N2-C4-C5 163°; 0.00
2: C1-N2-C4-C5 58°; 0.75
3: C1-N2-C4-C5 -60°; 2.15
4: C1-N2-C4-C5 162°; 12.32
5: C1-N2-C4-C5 70°; 14.24